Bond lengths and angles (computed, gas phase, atoms numbered as in the SMILES, hydrogens last)

CS(=O)(=O)c1ccc(SCF)nc1:

bond: length (Å)
C1-S2: 1.766
S2=O3: 1.432
S2=O4: 1.433
S2-C5: 1.760
C5:C6: 1.394
C6:C7: 1.380
C7:C8: 1.401
C8-S9: 1.763
S9-C10: 1.785
C10-F11: 1.376
C8:N12: 1.329
N12:C13: 1.336
C13:C5: 1.387
C1-H14: 1.086
C1-H15: 1.088
C1-H16: 1.086
C6-H17: 1.081
C7-H18: 1.080
C10-H19: 1.085
C10-H20: 1.088
C13-H21: 1.082

angle: value (degrees)
C1-S2-O3: 107.7
C1-S2-O4: 107.8
C1-S2-C5: 103.6
O3-S2-O4: 121.1
O3-S2-C5: 107.8
O4-S2-C5: 107.5
S2-C5-C6: 120.5
S2-C5-C13: 120.1
C6-C5-C13: 119.4
C5-C6-C7: 118.2
C6-C7-C8: 118.3
C7-C8-S9: 117.0
C7-C8-N12: 123.8
S9-C8-N12: 119.3

CS(=O)(=O)c1ccc2c(OC(=O)c3ccccc3)ccc(O)c2c1:

bond: length (Å)
C1-S2: 1.768
S2=O3: 1.433
S2=O4: 1.434
S2-C5: 1.764
C5:C6: 1.412
C6:C7: 1.369
C7:C8: 1.417
C8:C9: 1.415
C9-O10: 1.392
O10-C11: 1.364
C11=O12: 1.201
C11-C13: 1.484
C13:C14: 1.395
C14:C15: 1.390
C15:C16: 1.391
C16:C17: 1.392
C17:C18: 1.388
C9:C19: 1.363
C19:C20: 1.411
C20:C21: 1.371
C21-O22: 1.360
C21:C23: 1.422
C23:C24: 1.414
C24:C5: 1.371
C23:C8: 1.418
C18:C13: 1.395
C1-H25: 1.086
C1-H26: 1.086
C1-H27: 1.088
C6-H28: 1.081
C7-H29: 1.080
C14-H30: 1.079
C15-H31: 1.080
C16-H32: 1.081
C17-H33: 1.080
C18-H34: 1.080
C19-H35: 1.080
C20-H36: 1.082
O22-H37: 0.960
C24-H38: 1.080

angle: value (degrees)
C1-S2-O3: 107.7
C1-S2-O4: 107.6
C1-S2-C5: 103.2
O3-S2-O4: 120.7
O3-S2-C5: 108.3
O4-S2-C5: 107.9
S2-C5-C6: 119.0
S2-C5-C24: 119.2
C6-C5-C24: 121.8
C5-C6-C7: 119.4
C6-C7-C8: 120.6
C7-C8-C9: 122.4
C7-C8-C23: 119.3
C9-C8-C23: 118.3

CS(=O)(=O)c1ccc2c(c1)[C@H](CCO)C2:

bond: length (Å)
C1-S2: 1.769
S2=O3: 1.433
S2=O4: 1.434
S2-C5: 1.764
C5:C6: 1.397
C6:C7: 1.397
C7:C8: 1.383
C8:C9: 1.392
C9:C10: 1.382
C9-C11: 1.522
C11-C12: 1.518
C12-C13: 1.513
C13-O14: 1.421
C11-C15: 1.575
C10:C5: 1.400
C15-C8: 1.516
C1-H16: 1.086
C1-H17: 1.088
C1-H18: 1.086
C6-H19: 1.081
C7-H20: 1.081
C10-H21: 1.081
C11-H22: 1.089
C12-H23: 1.092
C12-H24: 1.093
C13-H25: 1.093
C13-H26: 1.095
O14-H27: 0.958
C15-H28: 1.090
C15-H29: 1.088

angle: value (degrees)
C1-S2-O3: 107.5
C1-S2-O4: 107.4
C1-S2-C5: 103.3
O3-S2-O4: 120.6
O3-S2-C5: 108.6
O4-S2-C5: 108.1
S2-C5-C6: 118.3
S2-C5-C10: 118.4
C6-C5-C10: 123.2
C5-C6-C7: 120.8
C6-C7-C8: 115.9
C7-C8-C9: 122.8
C7-C8-C15: 143.8
C9-C8-C15: 93.4

CS(=O)(=O)c1ccc2cc(C(=O)Oc3cc[nH]c3)nnc2c1:

bond: length (Å)
C1-S2: 1.766
S2=O3: 1.433
S2=O4: 1.431
S2-C5: 1.771
C5:C6: 1.418
C6:C7: 1.368
C7:C8: 1.418
C8:C9: 1.403
C9:C10: 1.372
C10-C11: 1.497
C11=O12: 1.206
C11-O13: 1.329
O13-C14: 1.381
C14:C15: 1.415
C15:C16: 1.371
C16:N17: 1.366
N17:C18: 1.372
C10:N19: 1.363
N19:N20: 1.296
N20:C21: 1.367
C21:C22: 1.416
C22:C5: 1.368
C21:C8: 1.411
C18:C14: 1.376
C1-H23: 1.086
C1-H24: 1.087
C1-H25: 1.088
C6-H26: 1.081
C7-H27: 1.081
C9-H28: 1.081
C15-H29: 1.075
C16-H30: 1.074
N17-H31: 1.001
C18-H32: 1.070
C22-H33: 1.081

angle: value (degrees)
C1-S2-O3: 107.8
C1-S2-O4: 108.0
C1-S2-C5: 103.1
O3-S2-O4: 121.1
O3-S2-C5: 107.4
O4-S2-C5: 108.0
S2-C5-C6: 118.8
S2-C5-C22: 119.2
C6-C5-C22: 122.1
C5-C6-C7: 119.7
C6-C7-C8: 119.8
C7-C8-C9: 124.3
C7-C8-C21: 119.7
C9-C8-C21: 115.9

CS(=O)(=O)c1ccc2cc(NS(=O)(=O)c3cccnn3)cnc2n1:

bond: length (Å)
C1-S2: 1.759
S2=O3: 1.432
S2=O4: 1.434
S2-C5: 1.788
C5:C6: 1.413
C6:C7: 1.366
C7:C8: 1.416
C8:C9: 1.411
C9:C10: 1.369
C10-N11: 1.418
N11-S12: 1.641
S12=O13: 1.420
S12=O14: 1.424
S12-C15: 1.782
C15:C16: 1.391
C16:C17: 1.378
C17:C18: 1.394
C18:N19: 1.332
N19:N20: 1.330
C10:C21: 1.419
C21:N22: 1.309
N22:C23: 1.357
C23:N24: 1.360
N24:C5: 1.305
C23:C8: 1.416
N20:C15: 1.325
C1-H25: 1.088
C1-H26: 1.084
C1-H27: 1.085
C6-H28: 1.079
C7-H29: 1.082
C9-H30: 1.080
N11-H31: 1.013
C16-H32: 1.079
C17-H33: 1.080
C18-H34: 1.080
C21-H35: 1.085

angle: value (degrees)
C1-S2-O3: 108.9
C1-S2-O4: 109.3
C1-S2-C5: 103.7
O3-S2-O4: 119.6
O3-S2-C5: 107.5
O4-S2-C5: 106.6
S2-C5-C6: 117.3
S2-C5-N24: 116.6
C6-C5-N24: 126.1
C5-C6-C7: 117.2
C6-C7-C8: 119.2
C7-C8-C9: 122.7
C7-C8-C23: 118.5
C9-C8-C23: 118.7

CS(=O)(=O)c1ccc2cccc(/C(=N/O)NN)c2c1:

bond: length (Å)
C1-S2: 1.768
S2=O3: 1.433
S2=O4: 1.432
S2-C5: 1.767
C5:C6: 1.412
C6:C7: 1.368
C7:C8: 1.418
C8:C9: 1.416
C9:C10: 1.369
C10:C11: 1.411
C11:C12: 1.375
C12-C13: 1.481
C13=N14: 1.287
N14-O15: 1.417
C13-N16: 1.379
N16-N17: 1.413
C12:C18: 1.428
C18:C19: 1.419
C19:C5: 1.372
C18:C8: 1.421
C1-H20: 1.086
C1-H21: 1.088
C1-H22: 1.087
C6-H23: 1.080
C7-H24: 1.082
C9-H25: 1.082
C10-H26: 1.080
C11-H27: 1.080
O15-H28: 0.959
N16-H29: 1.006
N17-H30: 1.013
N17-H31: 1.012
C19-H32: 1.082

angle: value (degrees)
C1-S2-O3: 107.5
C1-S2-O4: 107.7
C1-S2-C5: 103.3
O3-S2-O4: 120.9
O3-S2-C5: 107.7
O4-S2-C5: 108.3
S2-C5-C6: 118.9
S2-C5-C19: 119.1
C6-C5-C19: 122.1
C5-C6-C7: 118.9
C6-C7-C8: 121.0
C7-C8-C9: 120.8
C7-C8-C18: 119.6
C9-C8-C18: 119.6